Reaction enthalpies from bond strengths, computed (isolated molecules, 298.15 K, bond dissociation enthalpies in kJ/mol, ±1.9 kJ/mol)

Fc1cc(F)[nH]n1 + O → Oc1cc(F)n[nH]1 + F
Broken: C-F in Fc1cc(F)[nH]n1 536, O-H in O 496
Formed: C-O in Oc1cc(F)n[nH]1 486, F-H in F 570
ΔH = 1032 - 1056 = -24 kJ/mol

C#CCC1CNC1=O + Br → O=C1NCC1Br + C#CC
Broken: C-C in C#CCC1CNC1=O 334, Br-H in Br 365
Formed: C-Br in O=C1NCC1Br 286, C-H in C#CC 383
ΔH = 699 - 669 = 30 kJ/mol

CC(=O)NCS + OO → O=C(O)NCS + CO
Broken: C-C in CC(=O)NCS 375, O-O in OO 210
Formed: C-O in O=C(O)NCS 461, C-O in CO 384
ΔH = 585 - 845 = -260 kJ/mol